**Reaction enthalpies from bond strengths, calculated (isolated molecules, 298.15 K, bond dissociation enthalpies in kJ/mol, machine-learned potential, ±2 kJ/mol)**

N#Cc1c[nH]c(N)n1 + Cl -> N#Cc1nc(N)[nH]c1Cl + [H][H]; broken C-H in N#Cc1c[nH]c(N)n1 508.5, Cl-H in Cl 431.1; formed C-Cl in N#Cc1nc(N)[nH]c1Cl 423.1, H-H in [H][H] 435.4; ΔH 939.6 - 858.5 = 81.1 kJ/mol

N#Cc1nc(N)c[nH]1 + [H][H] -> N#Cc1ncc[nH]1 + N; broken C-N in N#Cc1nc(N)c[nH]1 459.2, H-H in [H][H] 435.4; formed C-H in N#Cc1ncc[nH]1 494.9, N-H in N 448.6; ΔH 894.6 - 943.5 = -48.9 kJ/mol